## Enthalpies of homolysis, computed (isolated molecules, 298.15 K, some bonds left out, ±0.4 kcal/mol)

### CC#CC1C=N1

bond: radicals formed | enthalpy of homolysis (kcal/mol)
C-C: methyl radical, [CH3] + [C]#CC1C=N1 | 124.1
C-C: [C]#CC + [CH]1C=N1 | 128.2
C-H: [CH2]C#CC1C=N1 + hydrogen atom, [H] | 89.9
C-H: CC#C[C]1C=N1 + hydrogen atom, [H] | 97.2
C-H: CC#CC1[C]=N1 + hydrogen atom, [H] | 95.8

### CC(=O)C1C=N1

C-C: methyl radical, [CH3] + O=[C]C1C=N1 | 86.1
C-C: acetyl radical, C[C]=O + [CH]1C=N1 | 89.1
C-H: [CH2]C(=O)C1C=N1 + hydrogen atom, [H] | 96.5
C-H: CC(=O)[C]1C=N1 + hydrogen atom, [H] | 100.2
C-H: CC(=O)C1[C]=N1 + hydrogen atom, [H] | 99.9

### CC(=O)CC1C=N1

C-C: methyl radical, [CH3] + O=[C]CC1C=N1 | 85.4
C-C: [CH2]C(C)=O + [CH]1C=N1 | 88.7
C-H: [CH2]C(=O)CC1C=N1 + hydrogen atom, [H] | 96.7
C-H: CC(=O)[CH]C1C=N1 + hydrogen atom, [H] | 87.4
C-H: CC(=O)C[C]1C=N1 + hydrogen atom, [H] | 101.8
C-H: CC(=O)CC1[C]=N1 + hydrogen atom, [H] | 99.5

### CC(=O)OC1C=N1

C-C: methyl radical, [CH3] + O=[C]OC1C=N1 | 93.6
C-O: CC([O])=O + [CH]1C=N1 | 93.8
C-H: [CH2]C(=O)OC1C=N1 + hydrogen atom, [H] | 98.5
C-H: CC(=O)O[C]1C=N1 + hydrogen atom, [H] | 105.7
C-H: CC(=O)OC1[C]=N1 + hydrogen atom, [H] | 98.5

### CC(C)C1C=N1

C-C: isopropyl radical, C[CH]C + [CH]1C=N1 | 92.6
C-H: [CH2]C(C)C1C=N1 + hydrogen atom, [H] | 101.9
C-H: CC(C)[C]1C=N1 + hydrogen atom, [H] | 101.8
C-H: CC(C)C1[C]=N1 + hydrogen atom, [H] | 97.8

### COC(=O)C1C=N1

C-O: methyl radical, [CH3] + [O]C(=O)C1C=N1 | 88.6
C-O: methoxy radical, C[O] + O=[C]C1C=N1 | 100.8
C-C: CO[C]=O + [CH]1C=N1 | 98.1
C-H: [CH2]OC(=O)C1C=N1 + hydrogen atom, [H] | 99.5
C-H: COC(=O)[C]1C=N1 + hydrogen atom, [H] | 104.3
C-H: COC(=O)C1[C]=N1 + hydrogen atom, [H] | 102.3